A relaxed molecule, computed positions (Å). Atoms in the order of the SMILES, hydrogens last

## C=C(C)CC(=O)OC(=O)Cc1ccc(C#N)cc1

atom x y z
C1 1.440 -2.494 0.617
C2 0.122 -2.538 0.814
C3 -0.690 -3.783 0.624
C4 -0.620 -1.316 1.269
C5 -1.544 -0.752 0.225
O6 -1.716 -1.159 -0.889
O7 -2.208 0.336 0.726
C8 -2.750 1.271 -0.152
O9 -3.807 1.751 0.106
C10 -1.865 1.691 -1.308
C11 -0.408 1.784 -0.937
C12 0.535 0.935 -1.511
C13 1.872 1.007 -1.140
C14 2.272 1.933 -0.179
C15 3.649 1.999 0.221
N16 4.758 2.045 0.548
C17 1.336 2.794 0.400
C18 0.007 2.715 0.017
H19 1.987 -3.371 0.299
H20 2.003 -1.584 0.775
H21 -1.472 -3.622 -0.117
H22 -1.176 -4.067 1.559
H23 -0.065 -4.610 0.297
H24 -1.224 -1.519 2.157
H25 0.069 -0.512 1.540
H26 -2.009 0.972 -2.113
H27 -2.252 2.654 -1.637
H28 0.220 0.200 -2.239
H29 2.600 0.344 -1.584
H30 1.655 3.513 1.141
H31 -0.719 3.378 0.470